A molecule relaxed and distorted: computed positions (Å); atoms in the order of the SMILES, hydrogens last

**N#Cc1ccc(C/C(O)=C/B(O)O)cc1**

5.424 eV higher:
atom	x (Å)	y (Å)	z (Å)
N1	0.498	-5.867	0.670
C2	0.692	-4.788	0.536
C3	0.759	-3.195	0.591
C4	0.605	-2.503	1.683
C5	0.653	-1.111	1.541
C6	0.975	-0.467	0.380
C7	1.156	0.923	0.358
C8	-0.199	1.533	0.032
O9	-0.998	1.523	1.248
C10	-0.536	2.348	-0.895
B11	-1.823	2.894	-1.040
O12	-2.350	3.540	-2.388
O13	-2.839	2.823	-0.285
C14	1.448	-1.367	-0.775
C15	1.254	-2.681	-0.592
H16	0.329	-3.198	2.696
H17	0.518	-0.503	2.479
H18	1.940	1.317	-0.314
H19	1.582	1.290	1.208
H20	-1.922	1.929	1.061
H21	0.229	2.343	-1.743
H22	-1.601	3.448	-2.905
H23	-3.537	3.289	-0.312
H24	1.559	-0.669	-1.640
H25	1.321	-3.192	-1.541

Relaxed:
atom	x (Å)	y (Å)	z (Å)
N1	0.563	-5.845	0.597
C2	0.679	-4.692	0.568
C3	0.819	-3.266	0.529
C4	0.578	-2.509	1.677
C5	0.713	-1.130	1.632
C6	1.089	-0.489	0.451
C7	1.199	1.014	0.391
C8	-0.141	1.652	0.164
O9	-0.934	1.501	1.242
C10	-0.506	2.278	-0.975
B11	-1.896	2.896	-1.196
O12	-2.310	3.523	-2.337
O13	-2.812	2.819	-0.169
C14	1.327	-1.256	-0.688
C15	1.198	-2.637	-0.657
H16	0.286	-3.004	2.592
H17	0.517	-0.541	2.517
H18	1.871	1.307	-0.412
H19	1.600	1.391	1.332
H20	-1.797	1.901	1.050
H21	0.250	2.316	-1.749
H22	-1.642	3.546	-3.021
H23	-3.653	3.221	-0.390
H24	1.619	-0.768	-1.608
H25	1.386	-3.228	-1.541